Computed tautomeric equilibria (isolated molecules, 298.15 K, ±0.7 kcal/mol):

tautomer A,tautomer B,ΔH (A to B) (kcal/mol),ΔG (A to B) (kcal/mol)
NC(=O)COc1cccc(C=O)c1,NC(O)=COc1cccc(C=O)c1,24.7,25.0
NC(=O)COc1cccc(C=O)c1,N=C(O)COc1cccc(C=O)c1,11.9,12.4
CC(=O)c1ccc2cc(C)oc2c1,C=C(O)c1ccc2cc(C)oc2c1,12.9,13.2
CC(=O)c1cc2cccc(C(C)C)c2[nH]1,C=C(O)c1cc2cccc(C(C)C)c2[nH]1,15.2,15.7
CC(=O)c1cc2cccc(C(C)C)c2[nH]1,CC(=O)C1C=c2cccc(C(C)C)c2=N1,32.2,32.5
CC(=O)c1cc2cccc(C(C)C)c2[nH]1,C=C(O)C1C=c2cccc(C(C)C)c2=N1,45.1,45.6
CC(=O)c1cc2cccc(C(C)C)c2[nH]1,CC(O)=C1C=c2cccc(C(C)C)c2=N1,22.2,22.9